**Calculated isomers (isolated molecules, 298.15 K)**

C10H18BN3O5S (±1.3 kJ/mol):

isomer: ΔH relative to the lowest isomer listed (kJ/mol)
- C=CN(C(=O)CB(O)O)[C@]1(NC)OCSC[C@@H]1/C=N/O: 0.0
- C=CN(C(=O)CB(O)O)[C@]1(NC)OCSC[C@H]1/C=N\O: 6.5
- C=CN(C(=O)CB(O)O)[C@]1(NC)OCSC[C@H]1/C=N/O: 20.5
- C=CN(C(=O)CB(O)O)[C@]1(NC)OCSC[C@@H]1/C=N\O: 21.2

C7H16NO2P (±0.9 kJ/mol):

- CO/C(CCO)=N/CP(C)C: 0.0
- CO/C(CCO)=N\CP(C)C: 14.8

C14H14O3 (±3 kJ/mol):

- COC(=O)/C=C/C=C/C=C\Oc1ccccc1: 0.0
- COc1ccc(CO/C=C\c2ccco2)cc1: 48.5
- COc1ccc(/C=C\OCc2ccco2)cc1: 59.2
- CC#C/C=C/C(=O)OCc1ccc(OC)cc1: 73.2
- C#CC/C=C/C(=O)OCc1ccc(OC)cc1: 101.0

C6H5ClN2O3 (±2 kJ/mol):

- O=C(O)c1c[nH]c(C(=O)CCl)n1: 0.0
- O=C(OCCl)c1cncc(O)n1: 65.4
- COc1ccc([N+](=O)[O-])c(Cl)n1: 365.6
- COc1cnc(Cl)c([N+](=O)[O-])c1: 407.5
- O=[N+]([O-])c1cccc(Cl)c1NO: 481.7

C16H22ClNO4S2 (±1.4 kJ/mol):

- CO[C@]1(OC(=O)c2ccc(/C=N/O)s2)CC[C@@H](C(C)(C)CCl)SC1: 0.0
- CO[C@]1(OC(=O)c2ccc(/C=N\O)s2)CC[C@H](C(C)(C)CCl)SC1: 1.9
- CO[C@]1(OC(=O)c2ccc(/C=N/O)s2)CC[C@H](C(C)(C)CCl)SC1: 3.1

C10H19NO2 (±1 kJ/mol):

- C[C@]1(C(=O)CCO)CCCC[C@@H]1N: 0.0
- C[C@]1(C(=O)CCO)CCCC[C@H]1N: 7.1

C13H25N5OSSi (±1.3 kJ/mol):

- Cc1nncn1[C@H](C(N)=O)[C@@H]1CC[C@@H]([Si](C)(C)C)SCN1: 0.0
- Cc1nncn1[C@H](C(N)=O)[C@H]1CC[C@@H]([Si](C)(C)C)SCN1: 5.4
- Cc1nncn1[C@H](C(N)=O)[C@H]1CC[C@H]([Si](C)(C)C)SCN1: 8.3
- Cc1nncn1[C@H](C(N)=O)[C@@H]1CC[C@H]([Si](C)(C)C)SCN1: 12.3

C7H11F3O (±0.9 kJ/mol):

- CC[C@H]1CC[C@@H]1OC(F)(F)F: 0.0
- CC[C@H]1CC[C@H]1OC(F)(F)F: 5.0